Calculated heats of reaction (gas phase, 298.15 K, from a machine-learned potential, ±0.04 eV)

reaction: type; reaction enthalpy (eV); ΔG (eV)
- CC(=O)Nc1ccncc1Cc1ccccc1 + water, O → acetic acid, CC(=O)O + Nc1ccncc1Cc1ccccc1: hydrolysis of the C(=O)-N bond; 0.006; -0.060